Bond dissociation enthalpies (computed, gas phase, 298.15 K, some bonds left out, ±0.5 kcal/mol)

CSN1CC(C)CC1=O:

bond	radicals formed	bond dissociation enthalpy (kcal/mol)
C-H	[CH2]C1CC(=O)N(SC)C1 + hydrogen atom ([H])	101.8
C-H	CSN1C[C](C)CC1=O + hydrogen atom ([H])	96.5
C-H	CSN1CC(C)[CH]C1=O + hydrogen atom ([H])	95.5
C-H	[CH2]SN1CC(C)CC1=O + hydrogen atom ([H])	95.4
C-H	CSN1[CH]C(C)CC1=O + hydrogen atom ([H])	94.0
C-C	CSN1C[CH]CC1=O + methyl radical ([CH3])	88.4
N-S	C[S] + CC1C[N]C(=O)C1	72.4
C-S	methyl radical ([CH3]) + CC1CC(=O)N([S])C1	64.2

CN=CCCl:

bond	radicals formed	bond dissociation enthalpy (kcal/mol)
C-H	CN=[C]CCl + hydrogen atom ([H])	97.2
C-H	[CH2]N=CCCl + hydrogen atom ([H])	88.7
C-C	[CH]=NC + [CH2]Cl	87.3
C-H	CN=C[CH]Cl + hydrogen atom ([H])	87.0
C-N	methyl radical ([CH3]) + [N]=CCCl	76.1
C-Cl	[CH2]C=NC + chlorine atom ([Cl])	72.1

C1CC2CSCC2S1:

bond	radicals formed	bond dissociation enthalpy (kcal/mol)
C-H	[CH]1CSC2CSCC12 + hydrogen atom ([H])	98.4
C-H	C1C[C]2CSCC2S1 + hydrogen atom ([H])	96.9
C-H	C1CC2CSC[C]2S1 + hydrogen atom ([H])	91.3
C-H	[CH]1CC2CSCC2S1 + hydrogen atom ([H])	91.1
C-H	[CH]1SCC2SCCC12 + hydrogen atom ([H])	90.3
C-H	[CH]1SCC2CCSC12 + hydrogen atom ([H])	89.8

C=CCC1CS1:

bond	radicals formed	bond dissociation enthalpy (kcal/mol)
C-H	[CH]=CCC1CS1 + hydrogen atom ([H])	111.1
C-H	C=[C]CC1CS1 + hydrogen atom ([H])	108.2
C-H	C=CCC1[CH]S1 + hydrogen atom ([H])	101.3
C-H	C=CC[C]1CS1 + hydrogen atom ([H])	100.3
C-H	C=C[CH]C1CS1 + hydrogen atom ([H])	83.8
C-C	allyl radical ([CH2]C=C) + [CH]1CS1	78.0

NC1CSC(Cl)C1:

bond	radicals formed	bond dissociation enthalpy (kcal/mol)
N-H	[NH]C1CSC(Cl)C1 + hydrogen atom ([H])	100.8
C-H	NC1[CH]C(Cl)SC1 + hydrogen atom ([H])	98.3
C-H	NC1[CH]SC(Cl)C1 + hydrogen atom ([H])	91.9
C-H	N[C]1CSC(Cl)C1 + hydrogen atom ([H])	91.7
C-H	NC1CS[C](Cl)C1 + hydrogen atom ([H])	91.2
C-N	amino radical ([NH2]) + ClC1C[CH]CS1	84.9
C-Cl	NC1C[CH]SC1 + chlorine atom ([Cl])	75.0

N#CC1CC(Br)CO1:

bond	radicals formed	bond dissociation enthalpy (kcal/mol)
C-C	[C]#N + BrC1C[CH]OC1	111.9
C-H	N#CC1[CH]C(Br)CO1 + hydrogen atom ([H])	98.6
C-H	N#CC1C[C](Br)CO1 + hydrogen atom ([H])	97.5
C-H	N#CC1CC(Br)[CH]O1 + hydrogen atom ([H])	90.0
C-H	N#C[C]1CC(Br)CO1 + hydrogen atom ([H])	85.4
C-Br	N#CC1C[CH]CO1 + bromine atom ([Br])	67.6

C=CC1CN(F)CCO1:

bond	radicals formed	bond dissociation enthalpy (kcal/mol)
C-H	[CH]=CC1CN(F)CCO1 + hydrogen atom ([H])	111.7
C-H	C=[C]C1CN(F)CCO1 + hydrogen atom ([H])	110.0
C-H	C=CC1CN(F)C[CH]O1 + hydrogen atom ([H])	99.2
C-C	vinyl radical ([CH]=C) + FN1C[CH]OCC1	99.0
C-H	C=C[C]1CN(F)CCO1 + hydrogen atom ([H])	83.6
F-N	C=CC1C[N]CCO1 + fluorine atom ([F])	71.1

FCC=NCC1CC1:

bond	radicals formed	bond dissociation enthalpy (kcal/mol)
C-H	FCC=NCC1[CH]C1 + hydrogen atom ([H])	108.9
C-H	FCC=NC[C]1CC1 + hydrogen atom ([H])	107.5
C-F	fluorine atom ([F]) + [CH2]C=NCC1CC1	99.5
C-H	FC[C]=NCC1CC1 + hydrogen atom ([H])	97.7
C-C	[CH2]F + [CH]=NCC1CC1	89.8
C-H	F[CH]C=NCC1CC1 + hydrogen atom ([H])	87.5
C-C	[CH2]N=CCF + [CH]1CC1	87.0
C-H	FCC=N[CH]C1CC1 + hydrogen atom ([H])	82.9
C-N	[N]=CCF + [CH2]C1CC1	73.9